**Bond lengths and angles of C#Cc1nnc(C(=O)OCC=O)s1 (calculated, isolated molecules, atoms numbered as in the SMILES, hydrogens last)**

bond: length (Å)
C1#C2: 1.205
C2-C3: 1.418
C3:N4: 1.315
N4:N5: 1.355
N5:C6: 1.304
C6-C7: 1.482
C7=O8: 1.204
C7-O9: 1.333
O9-C10: 1.417
C10-C11: 1.510
C11=O12: 1.201
C6:S13: 1.715
S13:C3: 1.720
C1-H14: 1.062
C10-H15: 1.088
C10-H16: 1.091
C11-H17: 1.104

angle: value (degrees)
C1-C2-C3: 178.3
C2-C3-N4: 123.5
C2-C3-S13: 122.0
N4-C3-S13: 114.6
C3-N4-N5: 111.9
N4-N5-C6: 112.5
N5-C6-C7: 125.3
N5-C6-S13: 115.0
C7-C6-S13: 119.8
C6-C7-O8: 122.5
C6-C7-O9: 112.1
O8-C7-O9: 125.4
C7-O9-C10: 114.1
O9-C10-C11: 111.8